Computed isomers of C15H22N2O5S (gas phase, 298.15 K, ±0.3 kcal/mol):

isomer: enthalpy above the lowest of these (kcal/mol)
O=C(O)[C@H]1C[C@H](CCO)C[C@@H](C(=O)O)[C@H](NCc2nccs2)C1: 0.0
O=C(O)[C@H]1C[C@H](CCO)C[C@@H](C(=O)O)[C@@H](NCc2nccs2)C1: 0.1
O=C(O)[C@H]1C[C@H](CCO)C[C@H](C(=O)O)[C@H](NCc2nccs2)C1: 2.2
O=C(O)[C@H]1C[C@H](CCO)C[C@H](C(=O)O)[C@@H](NCc2nccs2)C1: 2.9